Computed bond dissociation enthalpies of CSc1cccc2cc(N)[nH]c12 (isolated molecules, 298.15 K, ±2 kJ/mol)

bond: radicals formed; bond dissociation enthalpy (kJ/mol)
C-H: CSc1cccc2[c]c(N)[nH]c12 + [H]; 502.6
C-H: CSc1[c]ccc2cc(N)[nH]c12 + [H]; 476.3
C-H: CSc1cc[c]c2cc(N)[nH]c12 + [H]; 473.1
C-H: CSc1c[c]cc2cc(N)[nH]c12 + [H]; 471.9
C-N: CSc1cccc2c[c][nH]c12 + [NH2]; 460.1
C-H: [CH2]Sc1cccc2cc(N)[nH]c12 + [H]; 394.9
C-S: C[S] + Nc1cc2ccc[c]c2[nH]1; 371.7
N-H: CSc1cccc2c1[N]C(N)=C2 + [H]; 353.7
N-H: CSc1cccc2cc([NH])[nH]c12 + [H]; 335.4
C-S: [CH3] + Nc1cc2cccc([S])c2[nH]1; 263.0